Computed conformers (gas phase, atoms numbered as in the SMILES, hydrogens last, machine-learned potential, ±0.4 kJ/mol):

CN(C)c1cccc2c1nnc1n[nH]nc12

| conformer | shape | ΔE (kJ/mol) |
| --- | --- | --- |
| 1 | C1-N2-C4-C5 -127° | 0.0 |
| 2 | C1-N2-C4-C5 11° | 0.9 |
| 3 | C1-N2-C4-C5 115° | 11.7 |

CN(C)c1cccc2cc(S(C)(=O)=O)ccc12

| conformer | shape | ΔE (kJ/mol) |
| --- | --- | --- |
| 1 | C1-N2-C4-C5 -109°; C9-C10-S11-C12 -98° | 0.0 |
| 2 | C1-N2-C4-C5 19°; C9-C10-S11-C12 100° | 0.1 |

CN(C)c1cccc2ccc(CSC3CCCC3)cc12

| conformer | shape | ΔE (kJ/mol) |
| --- | --- | --- |
| 1 | C1-N2-C4-C5 109°; C10-C11-C12-S13 -70°; C11-C12-S13-C14 -60°; C12-S13-C14-C15 -66° | 0.0 |
| 2 | C1-N2-C4-C5 -109°; C10-C11-C12-S13 68°; C11-C12-S13-C14 58°; C12-S13-C14-C15 69° | 0.0 |
| 3 | C1-N2-C4-C5 -109°; C10-C11-C12-S13 63°; C11-C12-S13-C14 53°; C12-S13-C14-C15 66° | 1.5 |
| 4 | C1-N2-C4-C5 110°; C10-C11-C12-S13 -113°; C11-C12-S13-C14 58°; C12-S13-C14-C15 -87° | 6.9 |
| 5 | C1-N2-C4-C5 -19°; C10-C11-C12-S13 112°; C11-C12-S13-C14 -54°; C12-S13-C14-C15 173° | 7.1 |

CN(C)c1cccc2cccc(NN)c12

| conformer | shape | ΔE (kJ/mol) |
| --- | --- | --- |
| 1 | C1-N2-C4-C5 25°; C11-C12-N13-N14 -22°; C12-N13-N14-H29 151° | 0.0 |
| 2 | C1-N2-C4-C5 56°; C11-C12-N13-N14 20°; C12-N13-N14-H29 -77° | 0.6 |
| 3 | C1-N2-C4-C5 -16°; C11-C12-N13-N14 117°; C12-N13-N14-H29 -32° | 8.4 |

CN(C)c1cccc2cnc(C(N)=O)c(CN)c12

| conformer | shape | ΔE (kJ/mol) |
| --- | --- | --- |
| 1 | C1-N2-C4-C5 22°; N10-C11-C12-N13 -14°; C11-C12-N13-H29 171°; C11-C15-C16-N17 86°; C15-C16-N17-H33 164°; hydrogen bond N17-H···O14 2.09 Å | 0.0 |
| 2 | C1-N2-C4-C5 -68°; N10-C11-C12-N13 21°; C11-C12-N13-H29 -14°; C11-C15-C16-N17 -93°; C15-C16-N17-H33 -55°; hydrogen bond N17-H···O14 2.29 Å | 2.3 |
| 3 | C1-N2-C4-C5 -12°; N10-C11-C12-N13 -7°; C11-C12-N13-H29 6°; C11-C15-C16-N17 62°; C15-C16-N17-H33 51°; hydrogen bond N17-H···O14 2.15 Å | 2.8 |

CN(C)c1cccc2nc(CC3CCCC3)ncc12

| conformer | shape | ΔE (kJ/mol) |
| --- | --- | --- |
| 1 | C1-N2-C4-C5 17°; N9-C10-C11-C12 -105°; C10-C11-C12-C13 62° | 0.0 |
| 2 | C1-N2-C4-C5 -17°; N9-C10-C11-C12 -83°; C10-C11-C12-C13 -64° | 1.2 |
| 3 | C1-N2-C4-C5 16°; N9-C10-C11-C12 -78°; C10-C11-C12-C13 179° | 1.3 |
| 4 | C1-N2-C4-C5 16°; N9-C10-C11-C12 -44°; C10-C11-C12-C13 -61° | 2.7 |
| 5 | C1-N2-C4-C5 113°; N9-C10-C11-C12 -17°; C10-C11-C12-C13 176° | 3.1 |